**Conformers of CN(CB(O)O)c1conc1C#N, calculated (gas phase, atoms numbered as in the SMILES, hydrogens last, machine-learned potential, ±0.4 kJ/mol)**

| conformer | shape | ΔE (kJ/mol) |
| --- | --- | --- |
| 1 | C1-N2-C3-B4 82°; N2-C3-B4-O5 -52°; C3-B4-O5-H19 178°; C3-B4-O6-H20 -8°; C1-N2-C7-C8 11° | 0.0 |
| 2 | C1-N2-C3-B4 -68°; N2-C3-B4-O5 161°; C3-B4-O5-H19 178°; C3-B4-O6-H20 -4°; C1-N2-C7-C8 145° | 5.9 |
| 3 | C1-N2-C3-B4 -74°; N2-C3-B4-O5 177°; C3-B4-O5-H19 178°; C3-B4-O6-H20 -178°; C1-N2-C7-C8 -8° | 13.6 |
| 4 | C1-N2-C3-B4 -76°; N2-C3-B4-O5 -161°; C3-B4-O5-H19 -176°; C3-B4-O6-H20 -179°; C1-N2-C7-C8 151° | 15.7 |
| 5 | C1-N2-C3-B4 68°; N2-C3-B4-O5 18°; C3-B4-O5-H19 4°; C3-B4-O6-H20 3°; C1-N2-C7-C8 -144° | 17.4 |